# Tautomeric equilibria, computed (isolated molecules, 298.15 K, from a machine-learned potential, ±0.6 kcal/mol)

tautomer A: tautomer B; ΔH (A to B) (kcal/mol); ΔG (A to B) (kcal/mol)
- COCC(C=CO)[Si](C)(C)C: COCC(CC=O)[Si](C)(C)C; -8.1; -7.9
- COCCC(C=CO)c1ccc(OC)cc1: COCCC(CC=O)c1ccc(OC)cc1; -6.2; -7.5